Distorted molecules, calculated positions (Å) and forces (eV/Å, ±0.009). Atoms in the order of the SMILES, hydrogens last

**NC(=O)/C=C/C=N/[C@H]1CO1**

Energy above the relaxed shape: 2.074 eV

atom	x (Å)	y (Å)	z (Å)	Fx (eV/Å)	Fy (eV/Å)	Fz (eV/Å)
N1	-0.971	-0.514	-3.998	0.156	2.234	1.383
C2	-0.905	-1.040	-2.815	1.812	-7.152	3.680
O3	-0.897	-2.335	-2.635	-0.767	3.847	-1.129
C4	-0.517	-0.284	-1.606	-0.585	4.435	-3.373
C5	-0.361	-0.741	-0.407	-0.341	-1.750	2.788
C6	-0.092	0.145	0.764	-0.252	0.994	-5.044
N7	-0.044	-0.389	1.854	0.569	-1.286	5.852
C8	0.266	0.399	3.037	5.008	1.913	-8.082
C9	1.598	0.977	3.221	2.218	-1.364	-4.076
O10	0.679	1.868	2.624	-0.695	-1.136	1.900
H11	-0.913	0.465	-4.025	-0.078	1.104	-0.811
H12	-1.165	-1.090	-4.728	-0.590	-1.485	-2.445
H13	-0.399	0.855	-1.799	-0.074	-1.749	0.548
H14	-0.549	-1.820	-0.187	0.346	1.035	-0.253
H15	0.033	1.210	0.515	0.071	-0.214	0.510
H16	-0.306	0.376	3.787	-4.711	-0.327	5.427
H17	2.452	0.678	2.417	-2.000	0.304	1.918
H18	2.054	1.133	4.159	-0.085	0.597	1.205

Bond to hydrogen, length, relaxed length, force on H away from its neighbour:
N1–H11 0.981 1.000 1.119
N1–H12 0.950 1.003 2.900
C4–H13 1.161 1.084 -1.814
C5–H14 1.117 1.084 -1.108
C6–H15 1.101 1.091 -0.314
C8–H16 0.944 1.082 7.178
C9–H17 1.210 1.083 -2.760
C9–H18 1.055 1.082 1.123

**C/[N+]([O-])=C\S**

Energy above the relaxed shape: 1.153 eV

atom	x (Å)	y (Å)	z (Å)	Fx (eV/Å)	Fy (eV/Å)	Fz (eV/Å)
C1	-0.679	0.554	-0.919	1.598	6.808	1.555
N2	0.492	-0.187	-0.500	-0.615	-3.913	0.957
O3	1.198	-0.715	-1.439	-0.147	1.322	0.232
C4	0.586	-0.767	0.732	-1.199	2.521	-1.396
S5	-0.523	-0.447	2.022	0.701	0.553	0.803
H6	-1.365	0.062	-1.561	-0.220	-0.634	-0.328
H7	-0.128	1.533	-1.461	-1.740	-2.701	0.703
H8	-1.175	1.180	0.010	0.981	-2.270	-2.204
H9	1.445	-1.340	0.818	1.305	-1.116	0.323
H10	0.347	0.223	2.876	-0.664	-0.571	-0.645

Bond to hydrogen, length, relaxed length, force on H away from its neighbour:
C1–H6 1.061 1.086 0.635
C1–H7 1.247 1.084 -3.194
C1–H8 1.225 1.083 -3.228
C4–H9 1.036 1.078 1.726
S5–H10 1.391 1.340 -1.086

**C[C@H](CN)C(C)(C)C**

Energy above the relaxed shape: 0.425 eV

atom	x (Å)	y (Å)	z (Å)	Fx (eV/Å)	Fy (eV/Å)	Fz (eV/Å)
C1	-1.916	0.251	0.219	1.206	-0.017	1.078
C2	-0.401	0.571	0.150	-0.122	0.769	1.039
C3	-0.121	1.411	-1.094	1.990	0.148	-0.607
N4	-0.636	2.795	-1.122	1.795	-1.274	-0.630
C5	0.558	-0.633	0.320	-1.741	-1.825	-1.430
C6	1.999	-0.216	0.548	-0.503	-1.008	-0.115
C7	0.032	-1.504	1.501	1.632	-0.111	-1.201
C8	0.467	-1.563	-0.979	2.386	1.225	1.139
H9	-2.159	-0.484	-0.506	-0.441	-0.551	-0.839
H10	-2.205	-0.148	1.194	0.086	0.072	-0.088
H11	-2.487	1.150	0.078	-0.287	0.321	-0.262
H12	-0.174	1.203	1.048	-0.169	-0.117	-0.588
H13	1.017	1.423	-1.269	-1.608	0.358	0.317
H14	-0.482	0.903	-1.983	-0.329	-0.121	-0.080
H15	-0.261	3.261	-0.329	0.056	0.598	0.657
H16	-1.609	2.749	-1.045	-1.672	0.213	0.237
H17	2.413	0.339	-0.279	0.115	0.200	-0.110
H18	2.018	0.350	1.449	0.365	0.702	0.719
H19	2.599	-1.118	0.702	0.032	0.164	-0.054
H20	-0.002	-0.920	2.381	-0.234	0.552	1.092
H21	0.737	-2.321	1.656	0.123	0.018	0.133
H22	-0.906	-1.976	1.303	-0.702	0.019	-0.185
H23	0.923	-1.018	-1.825	-0.438	-0.377	0.180
H24	1.069	-2.469	-0.815	-0.084	0.256	0.008
H25	-0.512	-1.878	-1.179	-1.456	-0.212	-0.412

Bond to hydrogen, length, relaxed length, force on H away from its neighbour:
C1–H9 1.061 1.091 1.056
C1–H10 1.092 1.087 -0.128
C1–H11 1.074 1.090 0.456
C2–H12 1.121 1.098 -0.571
C3–H13 1.151 1.088 -1.634
C3–H14 1.086 1.091 0.232
N4–H15 0.993 1.012 0.826
N4–H16 0.977 1.010 1.674
C6–H17 1.079 1.089 0.231
C6–H18 1.064 1.092 0.989
C6–H19 1.094 1.091 -0.125
C7–H20 1.057 1.092 1.222
C7–H21 1.090 1.091 0.085
C7–H22 1.069 1.089 0.642
C8–H23 1.105 1.089 -0.505
C8–H24 1.100 1.092 -0.256
C8–H25 1.048 1.090 1.503